Calculated conformers (gas phase, atoms numbered as in the SMILES, hydrogens last, ±0.004 eV)

O=C(O[C@H]1CC[C@@H]2NCC[C@@H]2OC1)c1ccccc1

| conformer | shape | ΔE (eV) |
| --- | --- | --- |
| 1 | O1-C2-O3-C4 0°; C2-O3-C4-C5 154°; O1-C2-C14-C15 -177° | 0.000 |
| 2 | O1-C2-O3-C4 0°; C2-O3-C4-C5 152°; O1-C2-C14-C15 -1° | 0.015 |
| 3 | O1-C2-O3-C4 0°; C2-O3-C4-C5 152°; O1-C2-C14-C15 1° | 0.040 |
| 4 | O1-C2-O3-C4 1°; C2-O3-C4-C5 162°; O1-C2-C14-C15 0° | 0.082 |
| 5 | O1-C2-O3-C4 -2°; C2-O3-C4-C5 -63°; O1-C2-C14-C15 2° | 0.087 |

N#Cc1cc2cccc(C=O)c2[nH]1

| conformer | shape | ΔE (eV) |
| --- | --- | --- |
| 1 | C8-C9-C10-O11 -180°; hydrogen bond N13-H···O11 2.22 Å | 0.000 |
| 2 | C8-C9-C10-O11 -1° | 0.285 |

C=CN[C@H]([SiH3])C(=O)O

| conformer | shape | ΔE (eV) |
| --- | --- | --- |
| 1 | C1-C2-N3-C4 13°; C2-N3-C4-Si5 -91°; N3-C4-C6-O7 2°; C4-C6-O8-H17 -179° | 0.000 |
| 2 | C1-C2-N3-C4 -17°; C2-N3-C4-Si5 -155°; N3-C4-C6-O7 -166°; C4-C6-O8-H17 -5° | 0.062 |
| 3 | C1-C2-N3-C4 -149°; C2-N3-C4-Si5 -88°; N3-C4-C6-O7 0°; C4-C6-O8-H17 -180° | 0.109 |
| 4 | C1-C2-N3-C4 12°; C2-N3-C4-Si5 -90°; N3-C4-C6-O7 -176°; C4-C6-O8-H17 178° | 0.115 |
| 5 | C1-C2-N3-C4 144°; C2-N3-C4-Si5 -110°; N3-C4-C6-O7 175°; C4-C6-O8-H17 -1° | 0.154 |

C/C(=N/O)[C@H]1CCSC1

| conformer | shape | ΔE (eV) |
| --- | --- | --- |
| 1 | C2-N3-O4-H13 -178°; C1-C2-C5-C6 -29° | 0.000 |
| 2 | C2-N3-O4-H13 178°; C1-C2-C5-C6 -93° | 0.009 |
| 3 | C2-N3-O4-H13 177°; C1-C2-C5-C6 -105° | 0.020 |
| 4 | C2-N3-O4-H13 -178°; C1-C2-C5-C6 -20° | 0.052 |
| 5 | C2-N3-O4-H13 -179°; C1-C2-C5-C6 119° | 0.068 |

C/C(=N\O)[C@H]1CCSC1

| conformer | shape | ΔE (eV) |
| --- | --- | --- |
| 1 | C2-N3-O4-H13 -180°; C1-C2-C5-C6 -59° | 0.000 |
| 2 | C2-N3-O4-H13 -179°; C1-C2-C5-C6 176° | 0.014 |
| 3 | C2-N3-O4-H13 180°; C1-C2-C5-C6 -176° | 0.017 |
| 4 | C2-N3-O4-H13 179°; C1-C2-C5-C6 65° | 0.019 |

CCC[C@H](CC=O)c1ccc(C)cc1

| conformer | shape | ΔE (eV) |
| --- | --- | --- |
| 1 | C1-C2-C3-C4 63°; C2-C3-C4-C5 -176°; C3-C4-C5-C6 73°; C4-C5-C6-O7 6°; C3-C4-C8-C9 -120° | 0.000 |
| 2 | C1-C2-C3-C4 60°; C2-C3-C4-C5 179°; C3-C4-C5-C6 164°; C4-C5-C6-O7 -12°; C3-C4-C8-C9 54° | 0.003 |
| 3 | C1-C2-C3-C4 179°; C2-C3-C4-C5 -176°; C3-C4-C5-C6 175°; C4-C5-C6-O7 -113°; C3-C4-C8-C9 -120° | 0.012 |
| 4 | C1-C2-C3-C4 180°; C2-C3-C4-C5 -174°; C3-C4-C5-C6 65°; C4-C5-C6-O7 -123°; C3-C4-C8-C9 63° | 0.014 |
| 5 | C1-C2-C3-C4 62°; C2-C3-C4-C5 -179°; C3-C4-C5-C6 64°; C4-C5-C6-O7 -126°; C3-C4-C8-C9 60° | 0.025 |